Computed conformers (gas phase, atoms numbered as in the SMILES, hydrogens last, from a machine-learned potential, ±0.4 kJ/mol)

SC1C=CCC=C1

conformer,shape,ΔE (kJ/mol)
1,H8-S1-C2-C3 62°,0.00
2,H8-S1-C2-C3 72°,6.43

CO[C@]1(C)CCCN[C@H](/N=C(\C(F)F)n2cncn2)[C@@H]1N

conformer,shape,ΔE (kJ/mol)
1,C1-O2-C3-C4 -57°; N8-C9-N10-C11 170°; N10-C11-C12-F13 98°; N10-C11-N15-C16 -17°; C9-C20-N21-H40 -45°; hydrogen bond N21-H···N8 2.23 Å; hydrogen bond N21-H···O2 2.27 Å,0.00
2,C1-O2-C3-C4 -45°; N8-C9-N10-C11 134°; N10-C11-C12-F13 -67°; N10-C11-N15-C16 -11°; C9-C20-N21-H40 -176°,3.31
3,C1-O2-C3-C4 -57°; N8-C9-N10-C11 132°; N10-C11-C12-F13 55°; N10-C11-N15-C16 5°; C9-C20-N21-H40 -179°,9.69
4,C1-O2-C3-C4 47°; N8-C9-N10-C11 -39°; N10-C11-C12-F13 -138°; N10-C11-N15-C16 19°; C9-C20-N21-H40 179°,12.66
5,C1-O2-C3-C4 51°; N8-C9-N10-C11 161°; N10-C11-C12-F13 -110°; N10-C11-N15-C16 -19°; C9-C20-N21-H40 -51°,13.61

CO[C@]1(C)CCCN[C@@H](/N=C(/C(F)F)n2cncn2)[C@H]1N

conformer,shape,ΔE (kJ/mol)
1,C1-O2-C3-C4 46°; N8-C9-N10-C11 -94°; N10-C11-C12-F13 -131°; N10-C11-N15-C16 -146°; C9-C20-N21-H40 68°; hydrogen bond N8-H···N19 2.29 Å,0.00
2,C1-O2-C3-C4 -43°; N8-C9-N10-C11 -94°; N10-C11-C12-F13 105°; N10-C11-N15-C16 43°; C9-C20-N21-H40 -174°,0.01
3,C1-O2-C3-C4 -67°; N8-C9-N10-C11 -171°; N10-C11-C12-F13 115°; N10-C11-N15-C16 -159°; C9-C20-N21-H40 59°,7.64
4,C1-O2-C3-C4 45°; N8-C9-N10-C11 -91°; N10-C11-C12-F13 2°; N10-C11-N15-C16 39°; C9-C20-N21-H40 -58°,14.30
5,C1-O2-C3-C4 -49°; N8-C9-N10-C11 -87°; N10-C11-C12-F13 -130°; N10-C11-N15-C16 -159°; C9-C20-N21-H40 -157°; hydrogen bond N8-H···N19 2.29 Å,15.36

CO[C@]1(C)CCCN[C@@H](/N=C(\C(F)F)n2cncn2)[C@H]1N

conformer,shape,ΔE (kJ/mol)
1,C1-O2-C3-C4 63°; N8-C9-N10-C11 -106°; N10-C11-C12-F13 -62°; N10-C11-N15-C16 -14°; C9-C20-N21-H40 -171°; hydrogen bond N8-H···N21 2.24 Å,0.00
2,C1-O2-C3-C4 58°; N8-C9-N10-C11 -138°; N10-C11-C12-F13 -53°; N10-C11-N15-C16 -2°; C9-C20-N21-H40 -78°; hydrogen bond N21-H···N8 2.25 Å,4.77
3,C1-O2-C3-C4 -45°; N8-C9-N10-C11 -61°; N10-C11-C12-F13 -24°; N10-C11-N15-C16 -7°; C9-C20-N21-H40 -173°; hydrogen bond N8-H···N21 2.24 Å,8.65
4,C1-O2-C3-C4 59°; N8-C9-N10-C11 -104°; N10-C11-C12-F13 -64°; N10-C11-N15-C16 -2°; C9-C20-N21-H40 -50°,10.97
5,C1-O2-C3-C4 -44°; N8-C9-N10-C11 -57°; N10-C11-C12-F13 -118°; N10-C11-N15-C16 176°; C9-C20-N21-H40 -59°; hydrogen bond N8-H···N21 2.24 Å,13.18